A relaxed molecule, calculated positions (Å). Atoms in the order of the SMILES, hydrogens last

# CC(=O)CCc1cccc(Cl)c1

Double bond: C2=O3
Aromatic bonds: C6:C7, C6:C12, C7:C8, C8:C9, C9:C10, C10:C12

{"atoms": ["C", "C", "O", "C", "C", "C", "C", "C", "C", "C", "Cl", "C", "H", "H", "H", "H", "H", "H", "H", "H", "H", "H", "H"],
 "positions": [[1.036, -2.406, 1.983], [0.08, -2.075, 0.868], [0.169, -2.587, -0.226], [-1.011, -1.074, 1.195], [-1.611, -0.408, -0.04], [-0.664, 0.59, -0.652], [0.169, 0.244, -1.715], [1.065, 1.169, -2.24], [1.15, 2.452, -1.712], [0.319, 2.79, -0.653], [0.404, 4.385, 0.021], [-0.583, 1.878, -0.123], [0.499, -2.568, 2.918], [1.624, -3.282, 1.725], [1.7, -1.554, 2.134], [-0.618, -0.33, 1.891], [-1.779, -1.631, 1.742], [-1.859, -1.178, -0.768], [-2.534, 0.097, 0.245], [0.119, -0.758, -2.119], [1.704, 0.891, -3.065], [1.842, 3.179, -2.109], [-1.221, 2.178, 0.697]]}